Computed proton affinities of c1csc(C2COOC2)c1 (isolated molecules, 298.15 K, machine-learned potential, ±2 kJ/mol):

ion formed: atom, proton affinity (kJ/mol)
- c1csc(C2CO[OH+]C2)c1: O, 781.1